## Computed enthalpies of isomers (gas phase, 298.15 K)

### C4H6O3S (±0.016 eV)

isomer,ΔH relative to the lowest isomer listed (eV)
CC(=O)OC(=S)CO,0.944
O=C(O)CCC(O)=S,0.000

### C10H17N5O2 (±0.03 eV)

isomer,ΔH relative to the lowest isomer listed (eV)
O/N=C(/OCC1CCCCCC1)n1ncnn1,1.145
COCN(C#N)[C@H](NC(C)(C)C)c1ncno1,0.000

### C9H11NO (±0.009 eV)

isomer,ΔH relative to the lowest isomer listed (eV)
N/C=C(/c1ccco1)C1CC1,0.024
N/C=C(\c1ccco1)C1CC1,0.000

### C8H11FO2 (±0.009 eV)

isomer,ΔH relative to the lowest isomer listed (eV)
O=C1OC[C@H](CF)[C@@H]1C1CC1,0.047
O=C1OC[C@H](CF)[C@H]1C1CC1,0.000